# Geometry of CCO[C@]1(F)Cc2nncc(C(C)(C)CNO)c21, C12H18FN3O2 (calculated, isolated molecules, Å, at the energy minimum)

36
CCO[C@]1(F)Cc2nncc(C(C)(C)CNO)c21
C 1.2875 2.6922 3.2788
C 1.7735 1.4103 2.6531
O 0.9838 1.1778 1.4791
C 1.4680 0.2032 0.6668
F 1.4611 -1.0209 1.3444
C 2.8464 0.4359 -0.0552
C 2.0466 0.2900 -1.3326
N 2.2897 0.2808 -2.6216
N 1.2007 0.0493 -3.3823
C 0.0095 -0.1639 -2.8237
C -0.3030 -0.1702 -1.4425
C -1.6936 -0.4690 -0.9244
C -2.7366 0.2341 -1.8004
C -1.8475 0.0119 0.5148
C -1.9697 -1.9830 -1.0091
N -1.2537 -2.7677 -0.0166
O 0.0835 -2.9849 -0.4909
C 0.8214 0.0981 -0.7017
H 1.4143 3.5254 2.5910
H 1.8518 2.8993 4.1864
H 0.2337 2.6125 3.5366
H 2.8270 1.4820 2.3715
H 1.6569 0.5651 3.3312
H 3.2710 1.4230 0.1160
H 3.5850 -0.3401 0.1295
H -0.7659 -0.3529 -3.5535
H -3.7256 0.1040 -1.3613
H -2.7668 -0.1690 -2.8121
H -2.5291 1.3017 -1.8644
H -2.8594 -0.2007 0.8620
H -1.6759 1.0859 0.5810
H -1.1556 -0.4924 1.1833
H -1.7650 -2.3375 -2.0260
H -3.0321 -2.1352 -0.8004
H -1.6520 -3.6992 -0.0131
H 0.6201 -2.5960 0.2063

Rotational constants (GHz): 0.547, 0.352, 0.296